Conformers of c1ncc2c(n1)[C@@H]1CCCC[C@H]1CCCN2, computed (gas phase, atoms numbered as in the SMILES, hydrogens last, ±0.1 kcal/mol)

conformer,shape,ΔE (kcal/mol)
1,C5 on C7 equatorial; C13 on C12 equatorial,0.00
2,C5 on C7 equatorial; C13 on C12 equatorial,5.15
3,differs in other angles,6.06